## Calculated conformers (isolated molecules, atoms numbered as in the SMILES, hydrogens last, ±0.4 kJ/mol)

### C=C[C@@H]([SiH3])N/C=C/CC#N

conformer: shape, energy above the lowest (kJ/mol)
1: C1-C2-C3-Si4 -111°; C2-C3-N5-C6 70°; C3-N5-C6-C7 10°; C6-C7-C8-C9 4°, 0.00
2: C1-C2-C3-Si4 -111°; C2-C3-N5-C6 70°; C3-N5-C6-C7 10°; C6-C7-C8-C9 120°, 2.41
3: C1-C2-C3-Si4 -110°; C2-C3-N5-C6 71°; C3-N5-C6-C7 8°; C6-C7-C8-C9 -116°, 2.54
4: C1-C2-C3-Si4 96°; C2-C3-N5-C6 63°; C3-N5-C6-C7 13°; C6-C7-C8-C9 2°, 3.10
5: C1-C2-C3-Si4 -114°; C2-C3-N5-C6 68°; C3-N5-C6-C7 -155°; C6-C7-C8-C9 -121°, 5.43

### C=C[C@@H]([SiH3])N/C=C\CC#N

1: C1-C2-C3-Si4 -111°; C2-C3-N5-C6 72°; C3-N5-C6-C7 -166°; C6-C7-C8-C9 57°, 0.00
2: C1-C2-C3-Si4 106°; C2-C3-N5-C6 64°; C3-N5-C6-C7 -158°; C6-C7-C8-C9 50°, 5.67
3: C1-C2-C3-Si4 -115°; C2-C3-N5-C6 73°; C3-N5-C6-C7 -158°; C6-C7-C8-C9 -63°, 7.23

### C#CC/C=C/O[C@@H](C=C)c1ccccc1

1: C2-C3-C4-C5 0°; C4-C5-O6-C7 4°; C5-O6-C7-C8 163°; O6-C7-C8-C9 131°; O6-C7-C10-C11 -35°, 0.00
2: C2-C3-C4-C5 0°; C4-C5-O6-C7 3°; C5-O6-C7-C8 166°; O6-C7-C8-C9 0°; O6-C7-C10-C11 -37°, 0.70
3: C2-C3-C4-C5 -122°; C4-C5-O6-C7 3°; C5-O6-C7-C8 165°; O6-C7-C8-C9 -124°; O6-C7-C10-C11 152°, 2.37
4: C2-C3-C4-C5 -1°; C4-C5-O6-C7 0°; C5-O6-C7-C8 76°; O6-C7-C8-C9 -133°; O6-C7-C10-C11 -32°, 5.06
5: C2-C3-C4-C5 121°; C4-C5-O6-C7 0°; C5-O6-C7-C8 76°; O6-C7-C8-C9 -131°; O6-C7-C10-C11 -32°, 5.92

### C#CC/C=C\O[C@@H](C=C)c1ccccc1

1: C2-C3-C4-C5 -127°; C4-C5-O6-C7 154°; C5-O6-C7-C8 173°; O6-C7-C8-C9 0°; O6-C7-C10-C11 138°, 0.00
2: C2-C3-C4-C5 -123°; C4-C5-O6-C7 150°; C5-O6-C7-C8 172°; O6-C7-C8-C9 0°; O6-C7-C10-C11 137°, 0.02
3: C2-C3-C4-C5 131°; C4-C5-O6-C7 -168°; C5-O6-C7-C8 168°; O6-C7-C8-C9 133°; O6-C7-C10-C11 -42°, 0.56
4: C2-C3-C4-C5 125°; C4-C5-O6-C7 161°; C5-O6-C7-C8 171°; O6-C7-C8-C9 0°; O6-C7-C10-C11 124°, 1.22
5: C2-C3-C4-C5 115°; C4-C5-O6-C7 -163°; C5-O6-C7-C8 75°; O6-C7-C8-C9 6°; O6-C7-C10-C11 117°, 1.46

### CS(=O)(=O)[C@@H]1C[N@@]1CN

1: C1-S2-C5-C6 128°; C6-N7-C8-N9 149°; N7-C8-N9-H18 -170°, 0.00
2: C1-S2-C5-C6 32°; C6-N7-C8-N9 154°; N7-C8-N9-H18 -59°, 0.54
3: C1-S2-C5-C6 35°; C6-N7-C8-N9 -91°; N7-C8-N9-H18 62°, 3.60
4: C1-S2-C5-C6 -95°; C6-N7-C8-N9 155°; N7-C8-N9-H18 -60°, 4.51

### Br[C@@]12CCCO[C@@H]1N[C@@H](SCc1cnno1)CC2

1: N8-C9-S10-C11 -58°; C9-S10-C11-C12 -62°; S10-C11-C12-C13 90°; Br1 on C2 equatorial; C18 on C2 axial; N8 on C7 equatorial; Br1 on C2 axial; C3 on C2 equatorial; O6 on C7 axial; S10 on C9 equatorial, 0.00
2: N8-C9-S10-C11 -62°; C9-S10-C11-C12 -176°; S10-C11-C12-C13 56°; Br1 on C2 equatorial; C18 on C2 axial; N8 on C7 equatorial; Br1 on C2 axial; C3 on C2 equatorial; O6 on C7 axial; S10 on C9 equatorial, 16.09
3: N8-C9-S10-C11 75°; C9-S10-C11-C12 -156°; S10-C11-C12-C13 21°; Br1 on C2 equatorial; C18 on C2 axial; N8 on C7 equatorial; Br1 on C2 axial; C3 on C2 equatorial; O6 on C7 axial; S10 on C9 equatorial, 27.78
4: N8-C9-S10-C11 180°; C9-S10-C11-C12 161°; S10-C11-C12-C13 -20°; Br1 on C2 equatorial; C18 on C2 axial; N8 on C7 equatorial; Br1 on C2 axial; C3 on C2 equatorial; O6 on C7 axial; S10 on C9 equatorial, 28.12